## Calculated enthalpies of isomers (isolated molecules, 298.15 K, ±1.2 kJ/mol)

### C6H11F3O4

isomer: ΔH relative to the lowest isomer listed (kJ/mol)
OCC[C@@H](O)[C@H](O)COC(F)(F)F: 1.1
OCC[C@@H](O)[C@@H](O)COC(F)(F)F: 0.0

### C12H13NO2S

CO/C(Cc1ccco1)=N\Cc1cccs1: 16.4
CO/C(Cc1ccco1)=N/Cc1cccs1: 0.0

### C15H33N3O2S

CC(C)(C)[C@@H]1C[C@@](C)(S(C)(=O)=O)[C@@](CNN)(C(C)(C)C)N1: 5.2
CC(C)(C)[C@@H]1C[C@](C)(S(C)(=O)=O)[C@](CNN)(C(C)(C)C)N1: 3.7
CC(C)(C)[C@@H]1C[C@](C)(S(C)(=O)=O)[C@@](CNN)(C(C)(C)C)N1: 1.0
CC(C)(C)[C@@H]1C[C@@](C)(S(C)(=O)=O)[C@](CNN)(C(C)(C)C)N1: 0.0

### C5H6O

C#C[C@@H]1CCO1: 168.0
C#CCCC=O: 66.1
C=C=CCC=O: 65.8
O=C[C@@H]1C=CC1: 53.6
C=CC(=C)C=O: 0.0